## Conformers, computed (gas phase, atoms numbered as in the SMILES, hydrogens last, ±0.4 kJ/mol)

### O=C[C@@H]1CCC[C@@H]1/C=N/[C@@H]1CCS[C@H]1CCBr

| conformer | shape | relative energy (kJ/mol) |
| --- | --- | --- |
| 1 | O1-C2-C3-C4 173°; C6-C7-C8-N9 -99°; C8-N9-C10-C11 -113°; S13-C14-C15-C16 -61°; C14-C15-C16-Br17 -63° | 0.00 |
| 2 | O1-C2-C3-C4 49°; C6-C7-C8-N9 -122°; C8-N9-C10-C11 -121°; S13-C14-C15-C16 -63°; C14-C15-C16-Br17 -177° | 5.42 |
| 3 | O1-C2-C3-C4 122°; C6-C7-C8-N9 -26°; C8-N9-C10-C11 -124°; S13-C14-C15-C16 69°; C14-C15-C16-Br17 -171° | 7.81 |
| 4 | O1-C2-C3-C4 128°; C6-C7-C8-N9 -8°; C8-N9-C10-C11 -119°; S13-C14-C15-C16 69°; C14-C15-C16-Br17 180° | 8.18 |
| 5 | O1-C2-C3-C4 108°; C6-C7-C8-N9 154°; C8-N9-C10-C11 -120°; S13-C14-C15-C16 63°; C14-C15-C16-Br17 -177° | 11.31 |

### O=C[C@@H]1CCC[C@@H]1/C=N/[C@H]1CCS[C@@H]1CCBr

| conformer | shape | relative energy (kJ/mol) |
| --- | --- | --- |
| 1 | O1-C2-C3-C4 178°; C6-C7-C8-N9 -109°; C8-N9-C10-C11 126°; S13-C14-C15-C16 61°; C14-C15-C16-Br17 65° | 0.00 |
| 2 | O1-C2-C3-C4 -179°; C6-C7-C8-N9 -113°; C8-N9-C10-C11 118°; S13-C14-C15-C16 63°; C14-C15-C16-Br17 176° | 2.52 |
| 3 | O1-C2-C3-C4 85°; C6-C7-C8-N9 -147°; C8-N9-C10-C11 121°; S13-C14-C15-C16 59°; C14-C15-C16-Br17 63° | 3.89 |
| 4 | O1-C2-C3-C4 3°; C6-C7-C8-N9 -178°; C8-N9-C10-C11 137°; S13-C14-C15-C16 70°; C14-C15-C16-Br17 179° | 4.35 |
| 5 | O1-C2-C3-C4 -10°; C6-C7-C8-N9 -139°; C8-N9-C10-C11 108°; S13-C14-C15-C16 161°; C14-C15-C16-Br17 175° | 7.56 |

### O=C[C@@H]1CCC[C@@H]2[C@@H]1c1c(Br)ncnc1CCC[C@@H]2F

| conformer | shape | relative energy (kJ/mol) |
| --- | --- | --- |
| 1 | O1-C2-C3-C4 115°; C2 on C3 axial; C19 on C7 equatorial; C9 on C8 equatorial | 0.00 |
| 2 | O1-C2-C3-C4 4°; C2 on C3 axial; C19 on C7 equatorial; C9 on C8 equatorial | 2.37 |
| 3 | O1-C2-C3-C4 -146°; C2 on C3 axial; C19 on C7 equatorial; C9 on C8 equatorial | 9.50 |
| 4 | O1-C2-C3-C4 17° | 24.26 |

### O=C[C@@H]1CCC[C@@H]2[C@H]1c1c(Br)ncnc1CCC[C@H]2F

| conformer | shape | relative energy (kJ/mol) |
| --- | --- | --- |
| 1 | O1-C2-C3-C4 -111°; C2 on C3 equatorial; C19 on C7 axial; C9 on C8 equatorial | 0.00 |
| 2 | O1-C2-C3-C4 10°; C2 on C3 equatorial; C19 on C7 axial; C9 on C8 equatorial | 6.16 |
| 3 | O1-C2-C3-C4 121° | 21.88 |
| 4 | O1-C2-C3-C4 126°; C2 on C3 axial; C19 on C7 equatorial; C9 on C8 axial | 27.86 |

### O=C[C@@H]1CCC[C@H]2C[C@]2(OC(F)(F)F)C1

| conformer | shape | relative energy (kJ/mol) |
| --- | --- | --- |
| 1 | O1-C2-C3-C4 123°; C8-C9-O10-C11 -88°; C9-O10-C11-F12 169° | 0.00 |
| 2 | O1-C2-C3-C4 128°; C8-C9-O10-C11 -72°; C9-O10-C11-F12 -43° | 0.27 |
| 3 | O1-C2-C3-C4 3°; C8-C9-O10-C11 -75°; C9-O10-C11-F12 74° | 2.56 |
| 4 | O1-C2-C3-C4 -15°; C8-C9-O10-C11 -71°; C9-O10-C11-F12 -43° | 9.90 |

### O=C[C@@H]1CCC[C@H]2CNCC[C@]21NC(=O)NC1CCCCC1

| conformer | shape | relative energy (kJ/mol) |
| --- | --- | --- |
| 1 | O1-C2-C3-C4 114°; C11-C12-N13-C14 67°; C12-N13-C14-O15 -15°; N13-C14-N16-C17 17°; C14-N16-C17-C18 -170°; C2 on C3 axial; C8 on C7 equatorial; C11 on C12 axial; N13 on C12 equatorial; C6 on C7 axial; N13 on C12 axial; C3 on C12 equatorial; N16 on C17 equatorial | 0.00 |
| 2 | O1-C2-C3-C4 8°; C11-C12-N13-C14 57°; C12-N13-C14-O15 15°; N13-C14-N16-C17 -166°; C14-N16-C17-C18 -160°; C2 on C3 axial; C8 on C7 equatorial; C11 on C12 axial; N13 on C12 equatorial; C6 on C7 axial; N13 on C12 axial; C3 on C12 equatorial; N16 on C17 equatorial | 4.73 |
| 3 | O1-C2-C3-C4 114°; C11-C12-N13-C14 66°; C12-N13-C14-O15 -11°; N13-C14-N16-C17 20°; C14-N16-C17-C18 49°; C2 on C3 axial; C8 on C7 equatorial; C11 on C12 axial; N13 on C12 equatorial; C6 on C7 axial; N13 on C12 axial; C3 on C12 equatorial; N16 on C17 equatorial | 10.99 |
| 4 | O1-C2-C3-C4 -55°; C11-C12-N13-C14 59°; C12-N13-C14-O15 16°; N13-C14-N16-C17 -164°; C14-N16-C17-C18 74°; hydrogen bond N13-H···N9 2.06 Å | 24.23 |